Heats of reaction, computed (gas phase, 298.15 K, machine-learned potential, ±0.6 kcal/mol)

reaction,type,heat of reaction (kcal/mol)
C=CSC(C=C)CO + [H][H] -> C=CC(CO)SCC,hydrogenation of the C=C bond,-29.7
CNCc1nc[nH]n1 + ClCl -> ClCNCc1nc[nH]n1 + Cl,chlorination of a saturated carbon,-34.1
ClC1CCN(Br)C1 + ClCl -> ClC1CCN(Br)C1Cl + Cl,chlorination of a saturated carbon,-31.9
CC#CC(C)=CN + Br -> CC#CC(C)C(N)Br,addition of hydrogen bromide to the C=C bond,-11.9
C=CC(C)(C)CCO + ClCl -> C=CC(C)(C)C(Cl)CO + Cl,chlorination of a saturated carbon,-31.8
CCCCCCCCC + C -> 2 CCCCC,exchange of groups with methane,2.1